Effects of one substituent (calculated, isolated molecules, 298.15 K, from a machine-learned potential, ±0.5 kcal/mol)

Bond dissociation enthalpy:

substituent,molecule,product,bond dissociation enthalpy (kcal/mol)
methoxycarbonyl,COC(=O)CC(O)CCN,COC(=O)C[CH]CCN + [OH],99.4
acetoxy,CC(=O)OCC(O)CCN,CC(=O)OC[CH]CCN + [OH],98.4
methyl,CCC(O)CCN,CC[CH]CCN + [OH],98.7
chloro,NCCC(O)CCl,NCC[CH]CCl + [OH],97.5
cyano,N#CCC(O)CCN,N#CC[CH]CCN + [OH],98.5
ethyl,CCCC(O)CCN,CCC[CH]CCN + [OH],98.9
mercapto,NCCC(O)CS,NCC[CH]CS + [OH],98.6
benzyl,NCCC(O)CCc1ccccc1,NCC[CH]CCc1ccccc1 + [OH],98.5
fluoro,NCCC(O)CF,NCC[CH]CF + [OH],98.7
amino,NCCC(O)CN,NC[CH]CCN + [OH],99.9
vinyl,C=CCC(O)CCN,C=CC[CH]CCN + [OH],97.8
tert-butyl,CC(C)(C)CC(O)CCN,CC(C)(C)C[CH]CCN + [OH],97.4
phenyl,NCCC(O)Cc1ccccc1,NCC[CH]Cc1ccccc1 + [OH],99.2
methylthio,CSCC(O)CCN,CSC[CH]CCN + [OH],97.7
formyl,NCCC(O)CC=O,NCC[CH]CC=O + [OH],97.5
methylsulfonyl,CS(=O)(=O)CC(O)CCN,CS(=O)(=O)C[CH]CCN + [OH],95.5
H,CC(O)CCN,C[CH]CCN + [OH],98.5
methoxy,COCC(O)CCN,COC[CH]CCN + [OH],98.1
nitro,NCCC(O)C[N+](=O)[O-],NCC[CH]C[N+](=O)[O-] + [OH],98.0
isopropyl,CC(C)CC(O)CCN,CC(C)C[CH]CCN + [OH],97.2

substituent,molecule,product,bond dissociation enthalpy (kcal/mol)
carboxy,COCC(=O)C(=O)O,CO[CH]C(=O)C(=O)O + [H],79.0
hydroxymethyl,COCC(=O)CO,CO[CH]C(=O)CO + [H],83.9
acetyl,COCC(=O)C(C)=O,CO[CH]C(=O)C(C)=O + [H],81.3
chloromethyl,COCC(=O)CCl,CO[CH]C(=O)CCl + [H],83.7
amino,COCC(N)=O,CO[CH]C(N)=O + [H],89.1
H,COCC=O,CO[CH]C=O + [H],82.9
methoxy,COCC(=O)OC,CO[CH]C(=O)OC + [H],87.7
fluoromethyl,COCC(=O)CF,CO[CH]C(=O)CF + [H],83.4
vinyl,C=CC(=O)COC,C=CC(=O)[CH]OC + [H],83.3
methyl,COCC(C)=O,CO[CH]C(C)=O + [H],84.2

Loss of water:

substituent,molecule,product,reaction enthalpy (kcal/mol)
allyl,C=CCCC(N)O,C=CCC=CN + O,11.4
4-aminophenyl,Nc1ccc(CC(N)O)cc1,NC=Cc1ccc(N)cc1 + O,10.4
acetamido,CC(=O)NCC(N)O,CC(=O)NC=CN + O,11.9
4-nitrophenyl,NC(O)Cc1ccc([N+](=O)[O-])cc1,NC=Cc1ccc([N+](=O)[O-])cc1 + O,8.5
propargyl,C#CCCC(N)O,C#CCC=CN + O,12.1
4-methylphenyl,Cc1ccc(CC(N)O)cc1,Cc1ccc(C=CN)cc1 + O,10.2
4-pyridyl,NC(O)Cc1ccncc1,NC=Cc1ccncc1 + O,9.0
bromo,NC(O)CBr,NC=CBr + O,12.2
carboxymethyl,NC(O)CCC(=O)O,NC=CCC(=O)O + O,11.8
benzyl,NC(O)CCc1ccccc1,NC=CCc1ccccc1 + O,11.8
formyl,NC(O)CC=O,NC=CC=O + O,2.2
acetoxy,CC(=O)OCC(N)O,CC(=O)OC=CN + O,12.5
H,CC(N)O,C=CN + O,12.7
2-oxopropyl,CC(=O)CCC(N)O,CC(=O)CC=CN + O,10.2
4-methoxyphenyl,COc1ccc(CC(N)O)cc1,COc1ccc(C=CN)cc1 + O,10.2
dimethylamino,CN(C)CC(N)O,CN(C)C=CN + O,11.9
cyclobutyl,NC(O)CC1CCC1,NC=CC1CCC1 + O,11.3
carbamoyl,NC(=O)CC(N)O,NC=CC(N)=O + O,5.7
dimethylphosphino,CP(C)CC(N)O,CP(C)C=CN + O,9.2
carboxy,NC(O)CC(=O)O,NC=CC(=O)O + O,4.1